Calculated geometry (isolated molecules, Å, at the energy minimum):

**Oc1cc2ncnnc2cn1, C6H4N4O**

Rotational constants (GHz): 3.103, 0.880, 0.685

15
Oc1cc2ncnnc2cn1 C6H4N4O
O 1.56 0.78 2.73
C 0.96 0.62 1.55
C 0.33 -0.57 1.26
C -0.28 -0.69 0.01
N -0.92 -1.82 -0.38
C -1.44 -1.76 -1.58
N -1.41 -0.71 -2.47
N -0.79 0.37 -2.11
C -0.23 0.41 -0.88
C 0.44 1.58 -0.46
N 1.02 1.69 0.71
H 1.93 1.68 2.73
H 0.32 -1.39 1.97
H -1.97 -2.63 -1.95
H 0.49 2.43 -1.14

**Oc1cc[nH]c1, C4H5NO**

Rotational constants (GHz): 9.011, 3.536, 2.539

11
Oc1cc[nH]c1 C4H5NO
O -0.78 0.58 -2.05
C -0.34 0.21 -0.80
C 0.93 0.48 -0.23
C 0.92 -0.08 1.03
N -0.30 -0.66 1.22
C -1.09 -0.49 0.10
H -0.10 1.09 -2.47
H 1.76 1.01 -0.67
H 1.67 -0.11 1.79
H -0.59 -1.15 2.05
H -2.09 -0.87 0.04

**Oc1ccc(C(F)F)nc1SC1CCC1, C10H11F2NOS**

Rotational constants (GHz): 0.802, 0.355, 0.300

26
Oc1ccc(C(F)F)nc1SC1CCC1 C10H11F2NOS
O 0.36 0.27 2.95
C 0.94 0.42 1.75
C 1.64 1.60 1.49
C 2.22 1.75 0.25
C 2.09 0.72 -0.69
C 2.70 0.84 -2.05
F 4.05 1.03 -1.95
F 2.21 1.93 -2.70
N 1.43 -0.40 -0.45
C 0.86 -0.56 0.75
S -0.01 -2.06 1.11
C -1.63 -1.69 0.39
C -1.77 -1.38 -1.11
C -2.93 -0.44 -0.74
C -2.37 -0.38 0.70
H -0.05 -0.62 2.95
H 1.70 2.36 2.25
H 2.77 2.65 -0.01
H 2.51 -0.05 -2.65
H -2.23 -2.56 0.66
H -0.90 -0.82 -1.47
H -1.96 -2.22 -1.78
H -3.89 -0.95 -0.77
H -3.01 0.50 -1.28
H -1.67 0.45 0.82
H -3.06 -0.39 1.54